# Tautomeric equilibria, calculated (gas phase, 298.15 K, machine-learned potential, ±0.5 kcal/mol)

{"tautomer_a": "C#CC1=CC(SC)=CC(=C)N1", "tautomer_b": "C#Cc1cc(SC)cc(C)n1", "delta_h_a_to_b_kcal_per_mol": -22.5, "delta_g_a_to_b_kcal_per_mol": -22.5, "b_at_equilibrium": ">99"}
{"tautomer_a": "C=Cc1cc(C(=C)O)cc(SC)n1", "tautomer_b": "C=Cc1cc(C(C)=O)cc(SC)n1", "delta_h_a_to_b_kcal_per_mol": -11.3, "delta_g_a_to_b_kcal_per_mol": -11.7, "b_at_equilibrium": ">99"}